Enthalpies of isomers of C9H14N4O3, computed (gas phase, 298.15 K, ±0.7 kcal/mol):

| isomer | relative enthalpy (kcal/mol) |
| --- | --- |
| CCC(=O)NC(=O)c1n[nH]cc1[C@@H](N)OC | 0.0 |
| COC(=O)c1n[nH]nc1C(=O)NCC(C)C | 3.6 |
| CCOCNCc1ncnc(C(=O)OC)n1 | 15.6 |
| Nc1ncnc(OCCCCO)c1/C=N/O | 27.7 |
| COc1cnc(C(C)(C)C/C(O)=N/O)nn1 | 55.7 |